Electron affinities of radicals, calculated (isolated molecules, 298.15 K, from a machine-learned potential, ±0.5 kcal/mol)

| radical | anion | electron affinity (kcal/mol) |
| --- | --- | --- |
| CP(C)C1([N+](=O)[O-])CCCC([NH])N1 | CP(C)C1([N+](=O)[O-])CCCC([NH-])N1 | 34.4 |
| [NH]CC1CC(Cl)C(=O)O1 | [NH-]CC1CC(Cl)C(=O)O1 | 35.5 |
| NCC1C[C](Cl)C(=O)O1 | NCC1C[C-](Cl)C(=O)O1 | 46.7 |
| CC(C)CNC(=O)OCC[O] | CC(C)CNC(=O)OCC[O-] | 47.6 |
| CCC(O)[CH]C(=O)CSC | CCC(O)[CH-]C(=O)CSC | 54.8 |
| CCC(O)CC(=O)[CH]SC | CCC(O)CC(=O)[CH-]SC | 55.3 |
| CC(C)(C)c1ccc2c(c1)[N]C=C2F | CC(C)(C)c1ccc2c(F)c[n-]c2c1 | 55.7 |
| [CH2]C(=O)OCOc1cccc(SC)c1 | [CH2-]C(=O)OCOc1cccc(SC)c1 | 56.4 |
| [O]NC(=O)N[N+](=O)[O-] | O=C(N[O-])N[N+](=O)[O-] | 56.8 |
| Cc1cccc(C(=O)OC[S])c1 | Cc1cccc(C(=O)OC[S-])c1 | 57.4 |
| CCC([O])CC(=O)CSC | CCC([O-])CC(=O)CSC | 60.7 |
| O=C([N]O)N[N+](=O)[O-] | O=C([N-]O)N[N+](=O)[O-] | 70.7 |
| CC(C)C[N]C(=O)OCCO | CC(C)C[N-]C(=O)OCCO | 71.2 |
| CCOC1CC2CCCCC2(S(=O)(=O)[N]c2ccncc2)C1 | CCOC1CC2CCCCC2(S(=O)(=O)[N-]c2ccncc2)C1 | 81.4 |